# Bond lengths and angles of CC(=O)/C=C(\O)CF, calculated (isolated molecules, atoms numbered as in the SMILES, hydrogens last)

{"bond": "C1-C2", "length_angstrom": 1.501}
{"bond": "C2=O3", "length_angstrom": 1.237}
{"bond": "C2-C4", "length_angstrom": 1.449}
{"bond": "C4=C5", "length_angstrom": 1.354}
{"bond": "C5-O6", "length_angstrom": 1.325}
{"bond": "C5-C7", "length_angstrom": 1.495}
{"bond": "C7-F8", "length_angstrom": 1.375}
{"bond": "C1-H9", "length_angstrom": 1.090}
{"bond": "C1-H10", "length_angstrom": 1.090}
{"bond": "C1-H11", "length_angstrom": 1.085}
{"bond": "C4-H12", "length_angstrom": 1.077}
{"bond": "O6-H13", "length_angstrom": 0.994}
{"bond": "C7-H14", "length_angstrom": 1.090}
{"bond": "C7-H15", "length_angstrom": 1.090}

{"angle": "C1-C2-O3", "value_degrees": 120.4}
{"angle": "C1-C2-C4", "value_degrees": 118.1}
{"angle": "O3-C2-C4", "value_degrees": 121.6}
{"angle": "C2-C4-C5", "value_degrees": 119.8}
{"angle": "C4-C5-O6", "value_degrees": 124.0}
{"angle": "C4-C5-C7", "value_degrees": 124.4}
{"angle": "O6-C5-C7", "value_degrees": 111.6}
{"angle": "C5-C7-F8", "value_degrees": 111.2}